**Geometry and vibrations (calculated, gas phase, Å, at the energy minimum)**

C[Si](C)(C)[C@@]1(C=O)CCc2ccccc2C1, C14H20OSi:

Harmonic vibrations (cm^-1): 24, 37, 92, 100, 113, 144, 151, 165, 166, 188, 190, 201, 229, 234, 252, 268, 279, 324, 353, 365, 438, 455, 504, 560, 590, 637, 642, 683, 699, 704, 710, 737, 738, 758, 769, 772, 826, 843, 863, 866, 870, 877, 908, 938, 964, 998, 1001, 1022, 1060, 1071, 1119, 1143, 1163, 1174, 1212, 1215, 1228, 1259, 1281, 1288, 1293, 1298, 1314, 1336, 1355, 1373, 1388, 1419, 1458, 1460, 1461, 1469, 1471, 1476, 1477, 1484, 1489, 1494, 1531, 1628, 1653, 1745, 2892, 3018, 3026, 3029, 3030, 3032, 3039, 3055, 3078, 3098, 3107, 3108, 3112, 3112, 3120, 3121, 3161, 3166, 3189, 3204
Zero-point energy: 796.9 kJ/mol
Entropy at 298.15 K (vibrations below 60 cm^-1 counted as 60): 553.4 J/(mol K)
Rotational constants (GHz): 0.958, 0.300, 0.277

36
C14H20OSi
C -0.3488 -0.0529 -0.5136
H 3.0654 -0.3935 -0.9427
C -1.2252 2.8946 -0.6579
C 2.0254 -1.0273 0.8079
C 0.9324 -0.9735 2.9582
H 0.9575 0.2344 -2.2248
H -1.1735 -0.3158 1.4733
H 1.3175 1.2616 -0.8388
C 3.1027 -1.6834 1.4122
H -0.2207 3.1741 -0.9767
O -0.5480 -1.9919 -1.9246
C -1.6877 1.0509 -3.0542
C -0.2587 0.0656 1.0108
H 1.9891 -1.8503 4.6037
C 2.0052 -1.6231 3.5471
C 1.0191 0.2530 -1.1371
H -1.5217 -1.8917 -0.1699
C 0.9275 -0.6689 1.5937
H -3.6560 -0.2908 -0.8416
C -3.3425 0.6983 -0.5049
H 3.9473 -2.4856 3.2102
H -0.7726 1.4540 -3.4887
H -1.9229 3.6008 -1.1120
H -1.2872 3.0216 0.4230
H -4.0960 1.4135 -0.8395
H 0.0757 -0.6951 3.5602
H 3.9531 -1.9611 0.8016
C -0.8281 -1.4195 -0.8941
H 1.9214 -1.6898 -1.2134
Si -1.6682 1.1608 -1.1945
H -0.1909 1.1198 1.2941
H -2.5260 1.6227 -3.4558
H -3.3474 0.7015 0.5859
H -1.7888 0.0177 -3.3876
C 2.0696 -0.7512 -0.6753
C 3.1019 -1.9796 2.7657

C[Si](C)(C)[C@@]1(C=O)COCC[C@@H]1NC(=O)Nc1nc[nH]n1, C12H21N5O3Si:

Harmonic vibrations (cm^-1): 15, 26, 36, 58, 64, 74, 100, 109, 124, 136, 140, 171, 178, 184, 190, 205, 211, 214, 222, 247, 256, 282, 310, 334, 346, 402, 410, 416, 454, 479, 487, 508, 558, 611, 637, 671, 676, 683, 701, 704, 724, 743, 766, 769, 776, 788, 848, 862, 864, 867, 871, 875, 897, 926, 954, 994, 1002, 1008, 1047, 1056, 1074, 1104, 1111, 1134, 1159, 1173, 1182, 1215, 1233, 1243, 1290, 1293, 1298, 1301, 1302, 1331, 1350, 1357, 1367, 1382, 1401, 1412, 1430, 1455, 1460, 1461, 1467, 1471, 1474, 1478, 1487, 1488, 1498, 1510, 1524, 1539, 1610, 1741, 1780, 2910, 2979, 2986, 3025, 3025, 3031, 3048, 3074, 3098, 3104, 3105, 3106, 3110, 3113, 3117, 3118, 3128, 3272, 3585, 3622, 3687
Zero-point energy: 897.8 kJ/mol
Entropy at 298.15 K (vibrations below 60 cm^-1 counted as 60): 662.0 J/(mol K)
Rotational constants (GHz): 0.506, 0.160, 0.142

42
C12H21N5O3Si
C -0.7741 0.8626 0.2716
H 1.6332 0.3311 -1.3925
C -1.9684 2.9660 0.8643
N -0.7693 -4.0318 -2.9293
H 4.1583 1.1108 1.9805
N -0.8559 -0.5529 -0.0328
C 0.1772 2.6321 1.7360
N -2.3043 -2.5214 -3.6418
H 0.6191 3.1627 0.8818
H 2.2039 1.9403 -0.9488
Si 1.9515 0.5122 1.0678
C 0.1604 1.1240 1.4642
H -1.2162 -1.1255 0.7155
C 3.1396 1.4602 2.1578
H 1.8404 -1.5557 2.4475
H -0.8850 -5.1624 -4.6354
C 2.1310 -1.3087 1.4258
O -0.9826 -0.2007 -2.2831
C -0.2787 0.4325 2.7152
H -2.7443 1.4011 -0.3920
H -0.3420 1.3340 -0.6125
H 2.9243 1.3147 3.2178
H 3.3271 0.5848 -0.9603
N -1.3411 -2.3066 -1.4323
H -2.6143 -3.4750 -5.5283
H 0.7670 2.8625 2.6224
C -2.1416 1.4987 0.5123
O -0.9938 -0.5467 2.7716
H -1.5450 3.5105 0.0104
C -2.1235 -3.4354 -4.5718
H 1.5213 -1.9047 0.7482
O -1.1204 3.1321 1.9909
H -0.9680 -2.8971 -0.7080
H 3.1196 2.5314 1.9542
C 2.3016 0.8767 -0.7253
C -1.0621 -0.9431 -1.3287
H -2.9172 3.4261 1.1285
H 3.1733 -1.6055 1.2947
C -1.4525 -2.9304 -2.6680
N -1.2291 -4.3475 -4.1636
H 0.1328 0.8618 3.6489
H -2.6520 0.9823 1.3267

C[Si](C)(C)[C@@]1(CC[C@@H]2CCN[C@H]2S(C)(=O)=O)CCNC1, C14H30N2O2SSi:

Harmonic vibrations (cm^-1): 15, 29, 38, 51, 64, 77, 79, 122, 125, 139, 151, 160, 169, 177, 180, 189, 198, 204, 208, 234, 246, 260, 276, 298, 319, 324, 344, 355, 386, 402, 454, 459, 528, 542, 580, 596, 632, 648, 680, 695, 699, 715, 723, 759, 762, 766, 830, 848, 857, 860, 862, 867, 891, 896, 909, 922, 945, 959, 967, 974, 982, 1001, 1011, 1022, 1046, 1068, 1080, 1088, 1110, 1127, 1141, 1151, 1156, 1160, 1209, 1219, 1225, 1238, 1243, 1262, 1270, 1286, 1287, 1289, 1296, 1303, 1309, 1324, 1332, 1342, 1344, 1358, 1361, 1380, 1388, 1397, 1410, 1438, 1448, 1455, 1458, 1460, 1462, 1469, 1469, 1472, 1478, 1479, 1491, 1495, 1506, 1516, 1530, 1532, 2942, 2958, 2988, 2996, 3012, 3023, 3024, 3025, 3034, 3047, 3054, 3057, 3063, 3064, 3066, 3081, 3087, 3093, 3101, 3103, 3103, 3106, 3109, 3110, 3111, 3118, 3169, 3186, 3524, 3571
Zero-point energy: 1148.1 kJ/mol
Entropy at 298.15 K (vibrations below 60 cm^-1 counted as 60): 683.2 J/(mol K)
Rotational constants (GHz): 0.442, 0.172, 0.142

50
C14H30N2O2SSi
N -1.0332 3.6011 -1.6742
H -1.1095 -2.7954 -1.1626
H -3.5157 -2.3469 0.0476
H -1.3528 3.5277 -2.6287
H 1.5541 -5.2053 0.2196
H 0.5419 -0.0847 -0.7566
H 2.8705 -3.1346 -1.5081
C 0.1975 -0.1675 0.2777
C 0.7028 -4.5479 0.4068
H 1.9365 4.2576 0.0357
H 0.3012 -4.8029 1.3883
H -1.1272 0.8859 1.6106
C 1.9008 4.4010 -1.0405
C 2.0516 -2.4336 -1.3375
C -0.1614 2.5030 -1.3009
Si 1.2491 -2.7575 0.3184
H 2.0258 -2.5793 2.6744
C -0.3313 2.3104 0.2236
H -2.8616 2.8797 -0.8255
H 1.1532 5.1342 -1.3253
C -0.8871 -1.7958 1.9220
S 1.5116 2.8702 -1.8311
H -2.8623 -2.0609 2.4491
C -0.2483 -1.6203 0.5258
H -2.5956 4.6287 -0.7099
H -2.4047 -3.5855 0.6638
C -0.8458 0.9102 0.5565
H -0.8100 4.3273 0.8906
C -2.1037 3.6587 -0.6801
C -2.5241 -2.5106 0.4671
H 0.6235 2.4495 0.7337
H 3.3267 -3.1169 1.6156
H 2.8827 4.6755 -1.4184
H -0.0604 -4.7798 -0.3375
H -0.5612 -1.0248 2.6222
O 1.4613 3.1050 -3.2471
H -0.3614 1.5664 -1.8368
C 2.4785 -2.4344 1.6919
H 1.3400 -2.5532 -2.1567
H 2.8700 -1.4173 1.6471
H -1.7663 0.7186 -0.0013
C -1.3980 -2.0271 -0.4437
O 2.3790 1.8482 -1.3114
H -1.7268 -1.1609 -1.0189
H -1.9714 3.1101 1.4353
H 1.0779 0.0570 0.8894
N -2.3254 -1.7035 1.6694
C -1.3330 3.4136 0.6079
H -0.6178 -2.7700 2.3575
H 2.4596 -1.4233 -1.3947

C[Si](C)(C)[C@@]1(CC[C@H]2CCN[C@@H]2S(C)(=O)=O)CCNC1, C14H30N2O2SSi:

Harmonic vibrations (cm^-1): 13, 23, 41, 48, 64, 86, 102, 107, 122, 134, 144, 164, 175, 186, 188, 196, 200, 206, 213, 222, 237, 247, 257, 270, 304, 320, 334, 364, 381, 424, 444, 480, 515, 535, 588, 607, 638, 662, 681, 695, 700, 710, 740, 763, 766, 775, 782, 832, 840, 853, 860, 864, 871, 887, 915, 938, 943, 954, 954, 968, 973, 984, 989, 1024, 1032, 1053, 1082, 1100, 1110, 1131, 1138, 1155, 1169, 1178, 1192, 1202, 1214, 1243, 1244, 1271, 1282, 1287, 1292, 1298, 1305, 1307, 1316, 1335, 1340, 1346, 1353, 1358, 1364, 1376, 1383, 1387, 1409, 1435, 1457, 1458, 1460, 1460, 1461, 1470, 1471, 1472, 1477, 1488, 1494, 1498, 1501, 1513, 1522, 1539, 2945, 3012, 3020, 3021, 3023, 3026, 3027, 3028, 3039, 3051, 3054, 3060, 3063, 3066, 3071, 3076, 3087, 3100, 3102, 3103, 3104, 3107, 3110, 3112, 3119, 3127, 3168, 3183, 3541, 3563
Zero-point energy: 1148.6 kJ/mol
Entropy at 298.15 K (vibrations below 60 cm^-1 counted as 60): 683.2 J/(mol K)
Rotational constants (GHz): 0.459, 0.167, 0.137

50
C14H30N2O2SSi
C -2.7837 1.4561 0.7622
H 3.7188 -2.6166 1.1542
H 4.9191 -1.3196 1.0875
Si -2.5476 0.4733 -0.8164
C 0.2658 0.0372 -1.1831
C -3.9744 0.9055 -1.9512
C -0.9659 0.8207 -3.2038
H -1.4816 3.0013 -1.6987
H 3.3067 0.1664 -0.0402
C -2.6022 -1.3547 -0.4324
H -0.1955 2.6692 -0.5347
C -0.9028 0.9181 -1.6645
S 0.9812 -2.1104 3.0883
H 0.0072 -1.0081 -1.3806
H -2.7168 2.5295 0.5760
H -3.5901 -1.6295 -0.0583
H -0.8470 -0.2032 -3.5605
H -0.1342 2.2997 -4.5757
H -1.9218 1.1930 -3.5723
C 1.4411 -1.9461 4.7836
C 0.6265 0.1746 0.2900
O 1.4488 -3.3860 2.6242
N 0.4545 2.6349 -2.5454
O -0.4110 -1.7736 2.9495
C 3.8568 -1.5358 1.1734
C -0.5726 2.4065 -1.5233
H -3.9376 1.9480 -2.2728
H 1.0617 1.1754 -3.9423
H -2.0554 1.2002 1.5313
H 1.1533 0.2568 -1.7829
C 1.5964 -0.9038 0.7443
H 1.1346 -0.9674 5.1430
H 3.7747 -0.1386 2.6651
H 1.1515 -1.8815 0.5364
N 3.3414 -1.0274 2.4565
H 0.4868 3.6019 -2.8304
H 1.0708 1.1570 0.4781
H -0.2698 0.1025 0.9091
C 1.9138 -0.8206 2.2581
H 2.5144 -2.0876 4.8620
C 2.9906 -0.8700 0.1090
H 0.9031 -2.7294 5.3121
H -2.4085 -1.9558 -1.3229
C 0.1662 1.7439 -3.6857
H -3.9914 0.2794 -2.8440
H 3.0216 -1.3793 -0.8526
H -1.8753 -1.6352 0.3321
H -4.9191 0.7579 -1.4245
H 1.5728 0.1165 2.7010
H -3.7758 1.2550 1.1717

C[Si](C)(C)[C@@]1(CC[C@H]2CCN[C@H]2S(C)(=O)=O)CCNC1, C14H30N2O2SSi:

Harmonic vibrations (cm^-1): 20, 32, 48, 56, 66, 81, 103, 120, 123, 140, 152, 154, 164, 170, 176, 192, 203, 213, 223, 226, 235, 246, 266, 291, 316, 332, 336, 358, 377, 396, 445, 496, 514, 551, 563, 593, 630, 644, 682, 690, 693, 699, 702, 762, 765, 776, 781, 834, 853, 855, 859, 864, 874, 892, 910, 938, 950, 955, 965, 968, 975, 988, 1009, 1024, 1048, 1070, 1073, 1108, 1110, 1126, 1146, 1154, 1158, 1172, 1194, 1218, 1225, 1246, 1255, 1270, 1277, 1285, 1288, 1290, 1300, 1306, 1309, 1324, 1332, 1337, 1350, 1354, 1362, 1376, 1396, 1398, 1413, 1437, 1451, 1455, 1457, 1459, 1462, 1469, 1471, 1472, 1479, 1490, 1496, 1502, 1506, 1513, 1527, 1534, 2939, 2954, 2998, 3000, 3017, 3023, 3024, 3025, 3040, 3046, 3053, 3063, 3065, 3074, 3080, 3087, 3095, 3096, 3096, 3102, 3103, 3104, 3109, 3114, 3128, 3133, 3165, 3192, 3529, 3590
Zero-point energy: 1148.5 kJ/mol
Entropy at 298.15 K (vibrations below 60 cm^-1 counted as 60): 682.2 J/(mol K)
Rotational constants (GHz): 0.477, 0.169, 0.146

50
C14H30N2O2SSi
H 0.3549 1.9973 -0.3106
C -4.3788 -0.1140 -0.7044
H 3.9212 -3.9519 0.7617
N -1.8894 2.9596 1.1127
H -2.4166 -1.5160 1.4632
O 1.2916 -3.0090 0.7880
C -2.0959 -0.9931 -2.5177
H -1.0376 -1.2412 -2.6107
C -0.0910 1.0723 -0.6915
H -2.8103 4.2810 -0.2532
C 3.7212 -3.3512 1.6452
H 4.7312 1.2059 -0.4964
C -2.8005 3.2229 0.0035
C -2.2139 2.3465 -1.0990
H -2.7001 1.0399 1.5411
Si -2.5376 -0.4665 -0.7755
H 0.3348 -1.0381 -0.6588
H -2.8879 -2.6795 0.2330
H 0.4466 -0.2783 0.9095
H -4.9300 -1.0264 -0.9405
C -2.2116 -1.8478 0.4431
H 5.0759 -1.0628 -0.3093
H -1.1928 -2.2322 0.4206
H 3.0658 -1.9132 -0.9031
H 0.0258 1.0980 -1.7802
H 4.9126 1.0787 1.2592
C 2.1728 0.0167 -0.3312
H -2.9613 2.0778 -1.8458
H -2.3171 -0.1996 -3.2340
H -3.8307 2.9087 0.2254
S 2.3928 -2.2370 1.3016
H 2.6220 2.0883 0.2324
H -4.6940 0.6541 -1.4110
H -4.6868 0.2018 0.2937
H -2.6688 -1.8742 -2.8114
H -0.9517 1.1787 1.7577
O 2.1998 -1.4138 2.4638
C 4.3248 0.7429 0.4073
C -1.7864 1.5010 1.1354
C 3.0451 -1.2237 -0.0571
H -1.4209 2.8915 -1.6129
H 2.3697 0.2732 -1.3792
H -2.2441 3.3213 1.9883
C 0.6671 -0.1328 -0.1494
C 2.8459 1.0721 0.5486
N 4.3572 -0.7288 0.3117
C -1.5920 1.1218 -0.3519
H 4.5906 -2.7819 1.9543
H 3.3555 -3.9812 2.4526
H 2.5227 0.9421 1.5810